**Calculated conformers (gas phase, atoms numbered as in the SMILES, hydrogens last, ±0.4 kJ/mol)**

CC[C@H]1SCC[C@H]1Cc1cccc(Cc2cccnc2)c1:

conformer: shape | relative energy (kJ/mol)
1: C1-C2-C3-S4 63°; C6-C7-C8-C9 180°; C7-C8-C9-C10 53°; C12-C13-C14-C15 127°; C13-C14-C15-C16 -55° | 0.00
2: C1-C2-C3-S4 61°; C6-C7-C8-C9 -64°; C7-C8-C9-C10 106°; C12-C13-C14-C15 -123°; C13-C14-C15-C16 -117° | 0.19
3: C1-C2-C3-S4 176°; C6-C7-C8-C9 -60°; C7-C8-C9-C10 -70°; C12-C13-C14-C15 -95°; C13-C14-C15-C16 -93° | 1.05
4: C1-C2-C3-S4 61°; C6-C7-C8-C9 -70°; C7-C8-C9-C10 -83°; C12-C13-C14-C15 -137°; C13-C14-C15-C16 -124° | 1.88
5: C1-C2-C3-S4 61°; C6-C7-C8-C9 -67°; C7-C8-C9-C10 -80°; C12-C13-C14-C15 41°; C13-C14-C15-C16 -119° | 2.04

OCCc1ncn(CSc2cc[nH]c2)n1:

1: H16-O1-C2-C3 -48°; O1-C2-C3-C4 67°; C2-C3-C4-N5 -48°; C6-N7-C8-S9 90°; N7-C8-S9-C10 -57°; hydrogen bond O1-H···N5 2.03 Å | 0.00
2: H16-O1-C2-C3 66°; O1-C2-C3-C4 -63°; C2-C3-C4-N5 -177°; C6-N7-C8-S9 -94°; N7-C8-S9-C10 56°; hydrogen bond O1-H···N15 2.15 Å | 2.58
3: H16-O1-C2-C3 47°; O1-C2-C3-C4 -67°; C2-C3-C4-N5 50°; C6-N7-C8-S9 -59°; N7-C8-S9-C10 -55°; hydrogen bond O1-H···N5 2.04 Å | 4.37
4: H16-O1-C2-C3 51°; O1-C2-C3-C4 -68°; C2-C3-C4-N5 44°; C6-N7-C8-S9 -93°; N7-C8-S9-C10 66°; hydrogen bond O1-H···N5 2.05 Å | 4.63
5: H16-O1-C2-C3 51°; O1-C2-C3-C4 -67°; C2-C3-C4-N5 -127°; C6-N7-C8-S9 95°; N7-C8-S9-C10 -57°; hydrogen bond O1-H···N15 2.09 Å | 4.85

CCOc1ccccc1C[C@H]1CCS1:

1: C1-C2-O3-C4 -179°; C2-O3-C4-C5 -2°; C8-C9-C10-C11 -101°; C9-C10-C11-C12 69° | 0.00
2: C1-C2-O3-C4 -178°; C2-O3-C4-C5 -2°; C8-C9-C10-C11 80°; C9-C10-C11-C12 71° | 3.05
3: C1-C2-O3-C4 179°; C2-O3-C4-C5 -1°; C8-C9-C10-C11 -87°; C9-C10-C11-C12 -43° | 3.40
4: C1-C2-O3-C4 -78°; C2-O3-C4-C5 -4°; C8-C9-C10-C11 -101°; C9-C10-C11-C12 67° | 5.39

CC(=O)c1ccc2cccc(S)c2c1:

1: C1-C2-C4-C5 -179°; C10-C11-S12-H23 0° | 0.00
2: C1-C2-C4-C5 4°; C10-C11-S12-H23 137° | 4.97

NCS(=O)(=O)NCCc1ccccc1:

1: H15-N1-C2-S3 -57°; N1-C2-S3-O4 52°; C2-S3-N6-C7 122°; S3-N6-C7-C8 77°; N6-C7-C8-C9 58° | 0.00
2: H15-N1-C2-S3 -54°; N1-C2-S3-O4 -178°; C2-S3-N6-C7 112°; S3-N6-C7-C8 -149°; N6-C7-C8-C9 65° | 1.14
3: H15-N1-C2-S3 60°; N1-C2-S3-O4 -67°; C2-S3-N6-C7 -106°; S3-N6-C7-C8 -80°; N6-C7-C8-C9 -57° | 1.26
4: H15-N1-C2-S3 -51°; N1-C2-S3-O4 -177°; C2-S3-N6-C7 -68°; S3-N6-C7-C8 155°; N6-C7-C8-C9 -61° | 2.74
5: H15-N1-C2-S3 58°; N1-C2-S3-O4 -53°; C2-S3-N6-C7 101°; S3-N6-C7-C8 -89°; N6-C7-C8-C9 -58° | 4.85

O=C1OC[C@H](B(O)O)[C@H]1B(O)O:

1: C4-C5-B6-O7 11°; C5-B6-O7-H16 179°; C5-B6-O8-H17 1°; C5-C9-B10-O11 142°; C9-B10-O11-H19 -3°; hydrogen bond O8-H···O12 1.89 Å; hydrogen bond O11-H···O1 1.92 Å | 0.00
2: C4-C5-B6-O7 -75°; C5-B6-O7-H16 179°; C5-B6-O8-H17 180°; C5-C9-B10-O11 -39°; C9-B10-O11-H19 -179°; hydrogen bond O12-H···O1 1.95 Å | 28.57
3: C4-C5-B6-O7 151°; C5-B6-O7-H16 -12°; C5-B6-O8-H17 -177°; C5-C9-B10-O11 -46°; C9-B10-O11-H19 -5°; hydrogen bond O12-H···O1 1.93 Å | 33.89
4: C4-C5-B6-O7 -10°; C5-B6-O7-H16 -178°; C5-B6-O8-H17 177°; C5-C9-B10-O11 -135°; C9-B10-O11-H19 -177° | 64.48